Computed bond dissociation enthalpies of N#CC1COCO1 (isolated molecules, 298.15 K, machine-learned potential, ±1.8 kJ/mol)

bond,radicals formed,bond dissociation enthalpy (kJ/mol)
C-C,[C]#N + [CH]1COCO1,469.2
C-H,N#CC1[CH]OCO1 + [H],401.7
C-H,N#CC1CO[CH]O1 + [H],397.4
C-H,N#C[C]1COCO1 + [H],362.9